Calculated positions (Å), relaxed molecules. Atoms in the order of the SMILES, hydrogens last

## COC(=O)c1cc([SiH3])on1

atom x y z
C1 1.161 3.602 -0.668
O2 0.271 2.509 -0.402
C3 0.875 1.330 -0.288
O4 2.063 1.149 -0.389
C5 -0.073 0.222 -0.021
C6 0.283 -1.141 0.152
C7 -0.905 -1.766 0.362
Si8 -1.369 -3.547 0.675
O9 -1.899 -0.838 0.319
N10 -1.366 0.410 0.077
H11 1.688 3.438 -1.603
H12 1.883 3.702 0.138
H13 0.528 4.478 -0.729
H14 1.270 -1.563 0.118
H15 -0.108 -4.307 0.668
H16 -2.266 -4.019 -0.391
H17 -2.036 -3.661 1.982

## Clc1ccc([C@@H]2C[C@@H]2Br)cc1

atom x y z
Cl1 2.935 -3.196 1.074
C2 1.811 -1.911 0.788
C3 0.450 -2.178 0.791
C4 -0.444 -1.138 0.555
C5 0.009 0.156 0.318
C6 -0.931 1.285 0.077
C7 -2.224 1.085 -0.669
C8 -1.119 1.869 -1.297
Br9 -0.184 1.134 -2.786
C10 1.383 0.398 0.325
C11 2.289 -0.626 0.557
H12 0.100 -3.182 0.974
H13 -1.505 -1.343 0.559
H14 -0.947 2.029 0.864
H15 -2.404 0.101 -1.077
H16 -3.105 1.620 -0.345
H17 -1.215 2.938 -1.395
H18 1.748 1.398 0.131
H19 3.353 -0.439 0.555

## CC(=O)CC/C=C\C(C)C

atom x y z
C1 0.990 -1.665 -2.291
C2 -0.311 -1.030 -1.886
O3 -0.588 0.112 -2.182
C4 -1.270 -1.864 -1.057
C5 -1.593 -1.148 0.258
C6 -0.381 -1.061 1.138
C7 0.361 0.025 1.377
C8 0.151 1.417 0.860
C9 -0.163 2.363 2.018
C10 1.395 1.886 0.109
H11 0.804 -2.595 -2.830
H12 1.548 -1.921 -1.389
H13 1.569 -0.982 -2.906
H14 -2.181 -1.994 -1.646
H15 -0.850 -2.852 -0.864
H16 -2.379 -1.701 0.776
H17 -1.986 -0.161 0.025
H18 -0.069 -1.996 1.595
H19 1.224 -0.092 2.028
H20 -0.686 1.425 0.161
H21 0.654 2.365 2.743
H22 -1.072 2.061 2.539
H23 -0.295 3.382 1.657
H24 2.267 1.872 0.767
H25 1.263 2.907 -0.251
H26 1.600 1.250 -0.749